A distorted molecule: calculated positions (Å) and forces (kcal/mol/Å, ±0.2); atoms in the order of the SMILES, hydrogens last

CP(C)C[C@H](O)N=O:

Energy above the relaxed shape: 7.6 kcal/mol

18
positions, forces
C 1.831 0.765 -0.192 0.9 15.8 -4.9
P 0.991 -0.875 0.046 12.0 11.0 10.1
C 1.328 -1.071 1.869 4.9 -38.1 -37.9
C -0.767 -0.329 0.199 9.9 -52.5 -4.0
C -1.391 -0.133 -1.118 -38.9 -3.9 -68.2
O -0.906 0.936 -1.861 14.4 6.2 5.5
N -2.896 0.012 -0.941 -6.1 -3.4 12.2
O -3.369 1.013 -1.420 10.5 -5.2 -1.0
H 1.470 1.520 0.554 7.4 -14.7 -11.6
H 1.589 1.174 -1.208 7.4 -10.5 20.0
H 2.939 0.652 -0.082 -21.9 1.0 -3.5
H 2.401 -1.197 1.995 -0.6 -3.3 3.1
H 0.788 -1.971 2.187 7.1 4.9 3.6
H 1.001 -0.237 2.396 -13.5 34.0 23.6
H -1.290 -1.154 0.722 3.6 7.5 -6.9
H -0.867 0.524 0.779 -2.7 42.1 27.0
H -1.387 -1.062 -1.793 5.4 19.6 25.8
H -1.641 1.520 -2.125 0.2 -10.5 7.0